## Calculated bond dissociation enthalpies (gas phase, 298.15 K, ±2 kJ/mol)

### CC(C)CNc1cccc(Cl)c1

bond	radicals formed	bond dissociation enthalpy (kJ/mol)
C-N	[CH2]C(C)C + [NH]c1cccc(Cl)c1	312.9
C-C	isopropyl radical, C[CH]C + [CH2]Nc1cccc(Cl)c1	333.8
N-H	CC(C)C[N]c1cccc(Cl)c1 + hydrogen atom, [H]	370.9
C-C	methyl radical, [CH3] + C[CH]CNc1cccc(Cl)c1	372.1
C-H	CC(C)[CH]Nc1cccc(Cl)c1 + hydrogen atom, [H]	383.2
C-Cl	CC(C)CNc1c[c]ccc1 + chlorine atom, [Cl]	406.5
C-H	C[C](C)CNc1cccc(Cl)c1 + hydrogen atom, [H]	408.0
C-N	CC(C)C[NH] + Clc1c[c]ccc1	422.4
C-H	[CH2]C(C)CNc1cccc(Cl)c1 + hydrogen atom, [H]	426.0
C-H	CC(C)CNc1c[c]cc(Cl)c1 + hydrogen atom, [H]	470.8
C-H	CC(C)CNc1[c]ccc(Cl)c1 + hydrogen atom, [H]	473.5
C-H	CC(C)CNc1[c]c(Cl)ccc1 + hydrogen atom, [H]	477.3
C-H	CC(C)CNc1cc[c]c(Cl)c1 + hydrogen atom, [H]	483.5

### CC(C)CNc1cccc(N(C)C)c1

bond	radicals formed	bond dissociation enthalpy (kJ/mol)
C-N	C[N]c1cccc(NCC(C)C)c1 + methyl radical, [CH3]	290.5
C-N	[CH2]C(C)C + CN(C)c1cccc([NH])c1	306.8
C-C	isopropyl radical, C[CH]C + [CH2]Nc1cccc(N(C)C)c1	331.3
N-H	CC(C)C[N]c1cccc(N(C)C)c1 + hydrogen atom, [H]	366.4
C-C	methyl radical, [CH3] + C[CH]CNc1cccc(N(C)C)c1	371.9
C-H	[CH2]N(C)c1cccc(NCC(C)C)c1 + hydrogen atom, [H]	375.1
C-H	CC(C)[CH]Nc1cccc(N(C)C)c1 + hydrogen atom, [H]	383.0
C-N	CC(C)CNc1c[c]ccc1 + C[N]C	393.6
C-H	C[C](C)CNc1cccc(N(C)C)c1 + hydrogen atom, [H]	405.2
C-N	CC(C)C[NH] + CN(C)c1c[c]ccc1	417.7
C-H	[CH2]C(C)CNc1cccc(N(C)C)c1 + hydrogen atom, [H]	424.9
C-H	CC(C)CNc1[c]c(N(C)C)ccc1 + hydrogen atom, [H]	463.7
C-H	CC(C)CNc1c[c]cc(N(C)C)c1 + hydrogen atom, [H]	468.5
C-H	CC(C)CNc1cc[c]c(N(C)C)c1 + hydrogen atom, [H]	469.5
C-H	CC(C)CNc1[c]ccc(N(C)C)c1 + hydrogen atom, [H]	475.1

### CC(C)CNc1cccc(S)c1

bond	radicals formed	bond dissociation enthalpy (kJ/mol)
C-N	[CH2]C(C)C + [NH]c1cccc(S)c1	310.6
C-C	isopropyl radical, C[CH]C + [CH2]Nc1cccc(S)c1	333.3
S-H	CC(C)CNc1cccc([S])c1 + hydrogen atom, [H]	334.6
C-S	CC(C)CNc1c[c]ccc1 + sulfanyl radical, [SH]	367.5
N-H	CC(C)C[N]c1cccc(S)c1 + hydrogen atom, [H]	370.2
C-C	methyl radical, [CH3] + C[CH]CNc1cccc(S)c1	372.2
C-H	CC(C)[CH]Nc1cccc(S)c1 + hydrogen atom, [H]	384.3
C-H	C[C](C)CNc1cccc(S)c1 + hydrogen atom, [H]	405.7
C-N	CC(C)C[NH] + Sc1c[c]ccc1	421.2
C-H	[CH2]C(C)CNc1cccc(S)c1 + hydrogen atom, [H]	425.9
C-H	CC(C)CNc1c[c]cc(S)c1 + hydrogen atom, [H]	469.7
C-H	CC(C)CNc1[c]c(S)ccc1 + hydrogen atom, [H]	471.3
C-H	CC(C)CNc1[c]ccc(S)c1 + hydrogen atom, [H]	473.9
C-H	CC(C)CNc1cc[c]c(S)c1 + hydrogen atom, [H]	476.9